Enthalpies of homolysis of NC(=O)C1CCCC(c2ccccc2)N1, computed (gas phase, 298.15 K, some bonds left out, machine-learned potential, ±3 kJ/mol)

bond: radicals formed | enthalpy of homolysis (kJ/mol)
C-N: [NH2] (amino radical) + O=[C]C1CCCC(c2ccccc2)N1 | 416
C-C: N[C]=O + [CH]1CCCC(c2ccccc2)N1 | 342
C-C: NC(=O)C1CCC[CH]N1 + [c]1ccccc1 (phenyl radical) | 407
N-H: [NH]C(=O)C1CCCC(c2ccccc2)N1 + [H] (hydrogen atom) | 476
C-H: NC(=O)C1[CH]CCC(c2ccccc2)N1 + [H] (hydrogen atom) | 420
C-H: NC(=O)C1C[CH]CC(c2ccccc2)N1 + [H] (hydrogen atom) | 416
C-H: NC(=O)C1CC[CH]C(c2ccccc2)N1 + [H] (hydrogen atom) | 422
C-H: NC(=O)C1CCC[C](c2ccccc2)N1 + [H] (hydrogen atom) | 350
C-H: NC(=O)C1CCCC(c2[c]cccc2)N1 + [H] (hydrogen atom) | 471
C-H: NC(=O)C1CCCC(c2c[c]ccc2)N1 + [H] (hydrogen atom) | 470
C-H: NC(=O)C1CCCC(c2cc[c]cc2)N1 + [H] (hydrogen atom) | 472
N-H: NC(=O)C1CCCC(c2ccccc2)[N]1 + [H] (hydrogen atom) | 394